## Conformers (computed, gas phase, atoms numbered as in the SMILES, hydrogens last, machine-learned potential, ±0.1 kcal/mol)

### C=C(C)/C=C(/C)O

{"conformer": "1", "shape": "C1-C2-C4-C5 -43°; C4-C5-O7-H17 -3°", "relative_energy_kcal_per_mol": 0.00}
{"conformer": "2", "shape": "C1-C2-C4-C5 -180°; C4-C5-O7-H17 0°", "relative_energy_kcal_per_mol": 1.41}
{"conformer": "3", "shape": "C1-C2-C4-C5 179°; C4-C5-O7-H17 178°", "relative_energy_kcal_per_mol": 2.40}
{"conformer": "4", "shape": "C1-C2-C4-C5 0°; C4-C5-O7-H17 -180°", "relative_energy_kcal_per_mol": 3.35}

### C=C(C)/C=C(\C)O

{"conformer": "1", "shape": "C1-C2-C4-C5 -43°; C4-C5-O7-H17 -3°", "relative_energy_kcal_per_mol": 0.00}
{"conformer": "2", "shape": "C1-C2-C4-C5 -180°; C4-C5-O7-H17 0°", "relative_energy_kcal_per_mol": 1.01}
{"conformer": "3", "shape": "C1-C2-C4-C5 -45°; C4-C5-O7-H17 175°", "relative_energy_kcal_per_mol": 1.42}
{"conformer": "4", "shape": "C1-C2-C4-C5 -179°; C4-C5-O7-H17 -178°", "relative_energy_kcal_per_mol": 1.82}

### CCNC(=S)NC1CCC1

{"conformer": "1", "shape": "C1-C2-N3-C4 -83°; C2-N3-C4-S5 -6°; N3-C4-N6-C7 -1°; C4-N6-C7-C8 -75°", "relative_energy_kcal_per_mol": 0.00}
{"conformer": "2", "shape": "C1-C2-N3-C4 -84°; C2-N3-C4-S5 -4°; N3-C4-N6-C7 3°; C4-N6-C7-C8 71°", "relative_energy_kcal_per_mol": 0.11}
{"conformer": "3", "shape": "C1-C2-N3-C4 175°; C2-N3-C4-S5 -174°; N3-C4-N6-C7 176°; C4-N6-C7-C8 -82°", "relative_energy_kcal_per_mol": 0.33}
{"conformer": "4", "shape": "C1-C2-N3-C4 81°; C2-N3-C4-S5 7°; N3-C4-N6-C7 -173°; C4-N6-C7-C8 -177°", "relative_energy_kcal_per_mol": 0.44}
{"conformer": "5", "shape": "C1-C2-N3-C4 -78°; C2-N3-C4-S5 176°; N3-C4-N6-C7 178°; C4-N6-C7-C8 -79°", "relative_energy_kcal_per_mol": 0.90}